Calculated positions (Å), a relaxed molecule. Atoms in no particular order

atom x y z
H1 -2.134 -1.517 1.215
H2 -1.148 2.079 -0.569
H3 -0.441 -0.287 -1.010
H4 -2.656 -1.421 -0.448
C5 1.159 1.042 0.841
C6 1.749 2.035 -1.380
H7 0.764 -1.062 1.016
C8 1.800 1.026 -0.511
H9 0.638 1.989 0.991
S10 -2.013 1.215 -0.026
H11 2.224 1.973 -2.348
H12 -1.650 -3.664 0.090
H13 1.238 2.959 -1.136
H14 -0.275 -0.050 2.022
O15 0.028 -2.839 -0.636
H16 1.931 0.978 1.611
C17 -1.069 -2.753 -0.139
C18 -0.895 -0.227 -0.022
C19 0.196 -0.130 1.040
H20 2.318 0.113 -0.790
C21 -1.764 -1.459 0.186

Bonds of each atom but hydrogen, with their lengths:
C5: C8 1.496, H9 1.091, H16 1.092, C19 1.530
C6: C8 1.333, H11 1.080, H13 1.084
C8: C5 1.496, C6 1.333, H20 1.086
S10: H2 1.338, C18 1.825
O15: C17 1.207
C17: H12 1.105, O15 1.207, C21 1.504
C18: H3 1.089, S10 1.825, C19 1.526, C21 1.522
C19: C5 1.530, H7 1.092, H14 1.092, C18 1.526
C21: H1 1.095, H4 1.095, C17 1.504, C18 1.522

Double bonds: C6=C8, O15=C17

SMILES: C=CCC[C@H](S)CC=O

Atoms in the order of the SMILES: C6, C8, C5, C19, C18, S10, C21, C17, O15